# Calculated geometry and vibrations of CO/C(CC(F)(F)F)=N/Cc1ccc(Cl)cc1, C11H11ClF3NO (gas phase, Å, at the energy minimum)

28
C11H11ClF3NO
O 0.070 -2.799 0.708
F 0.203 -0.173 3.415
H -1.192 0.137 1.209
H 1.009 -0.144 -2.204
F -1.935 -0.366 3.602
C 0.479 1.288 -0.700
H 0.887 0.965 1.372
C -0.908 3.127 -1.458
H 0.911 -4.523 0.117
H -1.453 4.037 -1.258
N 1.176 -0.853 0.298
Cl -1.744 3.407 -4.010
H -0.234 2.874 0.557
H 2.295 0.872 0.339
C -1.009 -0.889 1.518
C -0.204 1.421 -3.019
F -0.696 -2.125 3.509
C -0.891 2.596 -2.739
C 1.157 -3.468 0.071
H -0.205 1.026 -4.024
H -1.885 -1.489 1.283
C 0.185 -1.463 0.797
C 0.477 0.774 -1.997
C -0.221 2.465 -0.445
C -0.854 -0.896 3.019
H 2.087 -3.262 0.595
H 1.255 -3.137 -0.960
C 1.241 0.599 0.407

Harmonic vibrations (cm^-1): 10, 18, 36, 48, 74, 100, 111, 181, 195, 209, 251, 262, 297, 317, 339, 362, 401, 414, 448, 486, 518, 540, 546, 570, 639, 666, 682, 721, 742, 816, 840, 846, 862, 866, 932, 962, 987, 1022, 1036, 1046, 1100, 1120, 1123, 1140, 1183, 1186, 1195, 1224, 1228, 1255, 1276, 1304, 1313, 1326, 1352, 1373, 1394, 1438, 1474, 1482, 1491, 1507, 1525, 1533, 1621, 1646, 1734, 3046, 3059, 3083, 3097, 3139, 3156, 3173, 3175, 3194, 3211, 3212
Zero-point energy: 130.8 kcal/mol
Entropy at 298.15 K (vibrations below 60 cm^-1 counted as 60): 541.9 J/(mol K)
Rotational constants (GHz): 0.740, 0.188, 0.167